Computed proton affinities (isolated molecules, 298.15 K, machine-learned potential, ±0.6 kcal/mol):

**CC(=O)c1cccc(C=CCBr)c1**

ion formed	atom	proton affinity (kcal/mol)
CC(=[OH+])c1cccc(C=CCBr)c1	O	206.1

**CC(=O)NCC(C)(C)c1cnccc1[Si](C)(C)C**

ion formed	atom	proton affinity (kcal/mol)
CC(=O)NCC(C)(C)c1c[nH+]ccc1[Si](C)(C)C	N	236.3
CC(=[OH+])NCC(C)(C)c1cnccc1[Si](C)(C)C	O	217.3